Distorted molecules: computed forces (eV/Å, ±0.009) and positions (Å); atoms in the order of the SMILES, hydrogens last

O=C(/C=C/C(F)(F)F)CB(O)O

Energy above the relaxed shape: 7.066 eV

Forces:
O1 -17.553 3.333 4.100
C2 10.614 -12.546 -7.067
C3 13.674 9.970 1.825
C4 -6.671 -4.511 1.277
C5 0.220 2.809 -1.218
F6 2.912 -2.583 3.038
F7 -0.723 1.609 -0.744
F8 -0.473 0.873 -0.440
C9 -5.979 0.650 3.003
B10 20.509 -2.023 -1.806
O11 -17.143 7.843 5.435
O12 -3.697 -1.917 -1.974
H13 -0.252 -2.056 -0.739
H14 -0.602 1.053 -0.465
H15 1.974 0.532 -3.252
H16 0.016 -0.209 0.822
H17 0.785 -3.280 -2.874
H18 2.389 0.450 1.078

Positions:
O1 -1.963 0.702 0.595
C2 -0.942 0.501 0.319
C3 0.077 1.188 0.653
C4 1.521 1.075 0.263
C5 2.551 1.986 0.565
F6 3.420 1.606 1.386
F7 2.107 3.106 1.110
F8 3.258 2.190 -0.574
C9 -0.462 -1.000 -0.363
B10 -1.985 -1.986 -0.781
O11 -3.062 -1.677 -0.611
O12 -1.399 -3.059 -1.388
H13 -0.058 2.261 1.112
H14 1.933 0.055 0.057
H15 0.207 -0.870 -1.096
H16 0.091 -1.541 0.383
H17 -3.196 -0.783 0.054
H18 -2.208 -3.505 -1.859

C=CCC(=O)O/N=C/O

Energy above the relaxed shape: 1.313 eV

Forces:
C1 -4.068 2.228 4.012
C2 3.453 -0.983 -3.257
C3 -2.164 0.863 0.558
C4 1.895 1.113 -3.709
O5 -0.655 -0.721 1.272
O6 -1.093 -1.331 -0.915
N7 2.336 4.858 2.483
C8 -1.428 -3.405 2.695
O9 1.566 3.067 -6.042
H10 0.364 -1.339 -0.559
H11 1.671 0.905 -1.511
H12 -1.488 -1.178 1.261
H13 1.456 -0.831 -0.039
H14 -0.020 -0.008 0.564
H15 0.094 0.129 0.299
H16 -1.919 -3.366 2.887

Positions:
C1 0.304 -2.406 -2.450
C2 -0.567 -1.835 -1.493
C3 -0.577 -0.414 -1.109
C4 -0.449 -0.236 0.432
O5 -0.582 -1.043 1.266
O6 0.069 1.054 0.574
N7 0.086 1.326 1.895
C8 0.665 2.536 2.053
O9 0.898 2.988 3.374
H10 0.160 -3.421 -2.637
H11 0.856 -1.723 -2.979
H12 -1.143 -2.510 -0.974
H13 -1.616 0.074 -1.291
H14 0.133 0.171 -1.704
H15 1.007 3.159 1.238
H16 0.576 2.443 3.998